# Calculated electron affinities of radicals (isolated molecules, 298.15 K, machine-learned potential, ±0.6 kcal/mol)

{"radical": "CC(C)C[N]C(=O)OCN(C)C", "anion": "CC(C)C[N-]C(=O)OCN(C)C", "electron_affinity_kcal_per_mol": 61.8}
{"radical": "CC(C)C[N]C(=O)OCO", "anion": "CC(C)C[N-]C(=O)OCO", "electron_affinity_kcal_per_mol": 69.1}
{"radical": "CC(C)C[N]C(=O)OCS(C)(=O)=O", "anion": "CC(C)C[N-]C(=O)OCS(C)(=O)=O", "electron_affinity_kcal_per_mol": 78.3}
{"radical": "CC(C)CNC(=O)O[CH]S(C)(=O)=O", "anion": "CC(C)CNC(=O)O[CH-]S(C)(=O)=O", "electron_affinity_kcal_per_mol": 48.4}
{"radical": "[CH2]S(=O)(=O)COC(=O)NCC(C)C", "anion": "[CH2-]S(=O)(=O)COC(=O)NCC(C)C", "electron_affinity_kcal_per_mol": 58.7}
{"radical": "CC(C)C[N]C(=O)OC[N+](=O)[O-]", "anion": "CC(C)C[N-]C(=O)OC[N+](=O)[O-]", "electron_affinity_kcal_per_mol": 75.9}